## Geometry, computed (isolated molecules, Å, at the energy minimum)

### OOCOC(F)(F)F, C2H3F3O3

11
OOCOC(F)(F)F
H -0.97 1.52 -0.16
F 2.46 0.22 -0.87
O -1.48 -0.34 0.22
O 0.73 0.45 0.39
O -1.28 -1.34 1.25
F 0.61 0.80 -1.81
C -0.66 0.73 0.53
F 0.88 -1.21 -1.08
H -0.66 -1.93 0.80
H -0.77 1.02 1.57
C 1.15 0.08 -0.83

Rotational constants (GHz): 3.911, 1.433, 1.348

### C=CCOOC, C4H8O2

14
C=CCOOC
C 0.66 -0.02 1.14
O -1.08 0.21 -1.15
H 0.00 0.85 -2.78
H -0.48 -1.65 1.83
C 0.51 -1.26 1.60
H -0.51 -0.85 -2.73
H -1.42 0.48 1.27
H 0.84 -0.30 -1.71
H -0.32 1.85 1.49
O -0.61 1.36 -0.40
C -0.11 -0.02 -2.15
H 1.35 -1.92 1.75
C -0.48 0.92 0.94
H 1.65 0.35 0.90

Rotational constants (GHz): 5.878, 2.463, 1.997